Computed proton affinities (isolated molecules, 298.15 K, ±0.02 eV)

**CSCCC#N**

ion formed: atom; proton affinity (eV)
C[SH+]CCC#N: S; 8.405
CSCCC#[NH+]: N; 8.305

**Cc1ccc(CN(C)C(=O)CC#N)cc1**

Cc1ccc(CN(C)C(=[OH+])CC#N)cc1: O; 9.193
Cc1ccc(CN(C)C(=O)CC#[NH+])cc1: N; 8.444

**CS(=O)(=O)Cc1cccc(C(=O)N=[N+]=[N-])c1**

CS(=O)(=O)Cc1cccc(C(=[OH+])N=[N+]=[N-])c1: O; 8.753
CS(=O)(=[OH+])Cc1cccc(C(=O)N=[N+]=[N-])c1: O; 8.484

**O=C(OCF)OCF**

[OH+]=C(OCF)OCF: O; 8.031
O=C(OCF)[OH+]CF: O; 7.076

**COC(=O)C1CC(N)CO1**

COC(=O)C1CC([NH3+])CO1: N; 9.948
COC(=[OH+])C1CC(N)CO1: O; 9.081
COC(=O)C1CC(N)C[OH+]1: O; 9.068